Conformers of CP(C)[C@]1([N+](=O)[O-])CCCC[C@H]1CCC[C@@H]1CNCSC1 (calculated, isolated molecules, atoms numbered as in the SMILES, hydrogens last, ±0.004 eV):

conformer: shape | ΔE (eV)
1: C1-P2-C4-N5 -71°; P2-C4-N5-O6 -111°; C11-C12-C13-C14 -155°; C12-C13-C14-C15 169°; C13-C14-C15-C16 58°; P2 on C4 axial; N5 on C4 equatorial; C13 on C12 axial; C15 on C16 equatorial | 0.000
2: C1-P2-C4-N5 -60°; P2-C4-N5-O6 -97°; C11-C12-C13-C14 87°; C12-C13-C14-C15 174°; C13-C14-C15-C16 -68°; P2 on C4 axial; N5 on C4 equatorial; C13 on C12 axial; C15 on C16 equatorial | 0.099
3: C1-P2-C4-N5 84°; P2-C4-N5-O6 -25°; C11-C12-C13-C14 71°; C12-C13-C14-C15 -172°; C13-C14-C15-C16 -175°; P2 on C4 equatorial; N5 on C4 axial; C13 on C12 equatorial; C15 on C16 equatorial | 0.161
4: C1-P2-C4-N5 161°; P2-C4-N5-O6 -117°; C11-C12-C13-C14 -53°; C12-C13-C14-C15 -170°; C13-C14-C15-C16 65°; P2 on C4 axial; N5 on C4 equatorial; C13 on C12 axial; C15 on C16 equatorial | 0.246
5: C1-P2-C4-N5 -71°; P2-C4-N5-O6 -105°; C11-C12-C13-C14 -164°; C12-C13-C14-C15 169°; C13-C14-C15-C16 -62° | 0.253